## Calculated electron affinities of radicals (gas phase, 298.15 K, ±0.5 kcal/mol)

radical	anion	electron affinity (kcal/mol)
O=C[CH]Cl	O=C[CH-]Cl	48.3
[CH2]C(=O)NC=CB(O)O	[CH2-]C(=O)NC=CB(O)O	52.1
O=C[C](CO)CCO	O=C[C-](CO)CCO	54.0
[O]CCC(C=O)CO	O=CC(CO)CC[O-]	67.7
[O]CC(C=O)CCO	O=CC(C[O-])CCO	69.6
CC(=O)NC=CB([O])O	CC(=O)NC=CB([O-])O	86.7